## Effects of one substituent, computed (gas phase, 298.15 K, from a machine-learned potential, ±3 kJ/mol)

### Bond dissociation enthalpy

substituent: molecule; product; bond dissociation enthalpy (kJ/mol)
aminomethyl: CC(=O)c1cccc(NC(=O)CCN)c1; CC(=O)c1c[c]cc(NC(=O)CCN)c1 + [H]; 471
acetamido: CC(=O)NCC(=O)Nc1cccc(C(C)=O)c1; CC(=O)NCC(=O)Nc1c[c]cc(C(C)=O)c1 + [H]; 472
dimethylamino: CC(=O)c1cccc(NC(=O)CN(C)C)c1; CC(=O)c1c[c]cc(NC(=O)CN(C)C)c1 + [H]; 472
amino: CC(=O)c1cccc(NC(=O)CN)c1; CC(=O)c1c[c]cc(NC(=O)CN)c1 + [H]; 472
cyclopropyl: CC(=O)c1cccc(NC(=O)CC2CC2)c1; CC(=O)c1c[c]cc(NC(=O)CC2CC2)c1 + [H]; 472
acetyl: CC(=O)CC(=O)Nc1cccc(C(C)=O)c1; CC(=O)CC(=O)Nc1c[c]cc(C(C)=O)c1 + [H]; 472
isopropyl: CC(=O)c1cccc(NC(=O)CC(C)C)c1; CC(=O)c1c[c]cc(NC(=O)CC(C)C)c1 + [H]; 472
carbamoyl: CC(=O)c1cccc(NC(=O)CC(N)=O)c1; CC(=O)c1c[c]cc(NC(=O)CC(N)=O)c1 + [H]; 472
vinyl: C=CCC(=O)Nc1cccc(C(C)=O)c1; C=CCC(=O)Nc1c[c]cc(C(C)=O)c1 + [H]; 472
hydroxy: CC(=O)c1cccc(NC(=O)CO)c1; CC(=O)c1c[c]cc(NC(=O)CO)c1 + [H]; 472
methyl: CCC(=O)Nc1cccc(C(C)=O)c1; CCC(=O)Nc1c[c]cc(C(C)=O)c1 + [H]; 472
methoxycarbonyl: COC(=O)CC(=O)Nc1cccc(C(C)=O)c1; COC(=O)CC(=O)Nc1c[c]cc(C(C)=O)c1 + [H]; 472
methoxy: COCC(=O)Nc1cccc(C(C)=O)c1; COCC(=O)Nc1c[c]cc(C(C)=O)c1 + [H]; 472
tert-butyl: CC(=O)c1cccc(NC(=O)CC(C)(C)C)c1; CC(=O)c1c[c]cc(NC(=O)CC(C)(C)C)c1 + [H]; 472
acetoxy: CC(=O)OCC(=O)Nc1cccc(C(C)=O)c1; CC(=O)OCC(=O)Nc1c[c]cc(C(C)=O)c1 + [H]; 472
ethyl: CCCC(=O)Nc1cccc(C(C)=O)c1; CCCC(=O)Nc1c[c]cc(C(C)=O)c1 + [H]; 472
H: CC(=O)Nc1cccc(C(C)=O)c1; CC(=O)Nc1c[c]cc(C(C)=O)c1 + [H]; 472
formyl: CC(=O)c1cccc(NC(=O)CC=O)c1; CC(=O)c1c[c]cc(NC(=O)CC=O)c1 + [H]; 472
carboxy: CC(=O)c1cccc(NC(=O)CC(=O)O)c1; CC(=O)c1c[c]cc(NC(=O)CC(=O)O)c1 + [H]; 472
methylthio: CSCC(=O)Nc1cccc(C(C)=O)c1; CSCC(=O)Nc1c[c]cc(C(C)=O)c1 + [H]; 472
mercapto: CC(=O)c1cccc(NC(=O)CS)c1; CC(=O)c1c[c]cc(NC(=O)CS)c1 + [H]; 472
ethynyl: C#CCC(=O)Nc1cccc(C(C)=O)c1; C#CCC(=O)Nc1c[c]cc(C(C)=O)c1 + [H]; 472
hydroxymethyl: CC(=O)c1cccc(NC(=O)CCO)c1; CC(=O)c1c[c]cc(NC(=O)CCO)c1 + [H]; 472
fluoro: CC(=O)c1cccc(NC(=O)CF)c1; CC(=O)c1c[c]cc(NC(=O)CF)c1 + [H]; 473
chloro: CC(=O)c1cccc(NC(=O)CCl)c1; CC(=O)c1c[c]cc(NC(=O)CCl)c1 + [H]; 473
bromo: CC(=O)c1cccc(NC(=O)CBr)c1; CC(=O)c1c[c]cc(NC(=O)CBr)c1 + [H]; 473
trifluoromethyl: CC(=O)c1cccc(NC(=O)CC(F)(F)F)c1; CC(=O)c1c[c]cc(NC(=O)CC(F)(F)F)c1 + [H]; 473
methylsulfonyl: CC(=O)c1cccc(NC(=O)CS(C)(=O)=O)c1; CC(=O)c1c[c]cc(NC(=O)CS(C)(=O)=O)c1 + [H]; 473
nitro: CC(=O)c1cccc(NC(=O)C[N+](=O)[O-])c1; CC(=O)c1c[c]cc(NC(=O)C[N+](=O)[O-])c1 + [H]; 473
cyano: CC(=O)c1cccc(NC(=O)CC#N)c1; CC(=O)c1c[c]cc(NC(=O)CC#N)c1 + [H]; 473

### Deprotonation enthalpy

substituent: molecule; product; deprotonation enthalpy (kJ/mol)
methylsulfonyl: CS(=O)(=O)CC(O)C#N; CS(=O)(=O)CC([O-])C#N; 1420
4-cyanophenyl: N#Cc1ccc(CC(O)C#N)cc1; N#Cc1ccc(CC([O-])C#N)cc1; 1437
2-hydroxyethyl: N#CC(O)CCCO; N#CC([O-])CCCO; 1438
trifluoromethoxy: N#CC(O)COC(F)(F)F; N#CC([O-])COC(F)(F)F; 1441
bromo: N#CC(O)CBr; N#CC([O-])CBr; 1445
difluoromethyl: N#CC(O)CC(F)F; N#CC([O-])CC(F)F; 1447
4-pyridyl: N#CC(O)Cc1ccncc1; N#CC([O-])Cc1ccncc1; 1452
fluoro: N#CC(O)CF; N#CC([O-])CF; 1462
acetoxy: CC(=O)OCC(O)C#N; CC(=O)OCC([O-])C#N; 1468
2-furyl: N#CC(O)Cc1ccco1; N#CC([O-])Cc1ccco1; 1470
phenyl: N#CC(O)Cc1ccccc1; N#CC([O-])Cc1ccccc1; 1474
tert-butyl: CC(C)(C)CC(O)C#N; CC(C)(C)CC([O-])C#N; 1475
4-methoxyphenyl: COc1ccc(CC(O)C#N)cc1; COc1ccc(CC([O-])C#N)cc1; 1477
4-methylphenyl: Cc1ccc(CC(O)C#N)cc1; Cc1ccc(CC([O-])C#N)cc1; 1477
vinyl: C=CCC(O)C#N; C=CCC([O-])C#N; 1481
4-aminophenyl: N#CC(O)Cc1ccc(N)cc1; N#CC([O-])Cc1ccc(N)cc1; 1482
isopropyl: CC(C)CC(O)C#N; CC(C)CC([O-])C#N; 1483
dimethylamino: CN(C)CC(O)C#N; CN(C)CC([O-])C#N; 1488
methyl: CCC(O)C#N; CCC([O-])C#N; 1488
methoxymethyl: COCCC(O)C#N; COCCC([O-])C#N; 1492
H: CC(O)C#N; CC([O-])C#N; 1493

### Imine formation with methylamine with CN

substituent: molecule; product; reaction enthalpy (kJ/mol)
trifluoromethyl: CS(=O)(=O)CC(=O)CC(F)(F)F; CN=C(CC(F)(F)F)CS(C)(=O)=O + O; -18
nitro: CS(=O)(=O)CC(=O)C[N+](=O)[O-]; CN=C(C[N+](=O)[O-])CS(C)(=O)=O + O; -18
carbamoyl: CS(=O)(=O)CC(=O)CC(N)=O; CN=C(CC(N)=O)CS(C)(=O)=O + O; -18
carboxy: CS(=O)(=O)CC(=O)CC(=O)O; CN=C(CC(=O)O)CS(C)(=O)=O + O; -17
methylsulfonyl: CS(=O)(=O)CC(=O)CS(C)(=O)=O; CN=C(CS(C)(=O)=O)CS(C)(=O)=O + O; -15
bromo: CS(=O)(=O)CC(=O)CBr; CN=C(CBr)CS(C)(=O)=O + O; -15
chloro: CS(=O)(=O)CC(=O)CCl; CN=C(CCl)CS(C)(=O)=O + O; -14
hydroxymethyl: CS(=O)(=O)CC(=O)CCO; CN=C(CCO)CS(C)(=O)=O + O; -13
cyano: CS(=O)(=O)CC(=O)CC#N; CN=C(CC#N)CS(C)(=O)=O + O; -13
hydroxy: CS(=O)(=O)CC(=O)CO; CN=C(CO)CS(C)(=O)=O + O; -12
acetamido: CC(=O)NCC(=O)CS(C)(=O)=O; CN=C(CNC(C)=O)CS(C)(=O)=O + O; -12
trifluoromethoxy: CS(=O)(=O)CC(=O)COC(F)(F)F; CN=C(COC(F)(F)F)CS(C)(=O)=O + O; -12
fluoro: CS(=O)(=O)CC(=O)CF; CN=C(CF)CS(C)(=O)=O + O; -11
vinyl: C=CCC(=O)CS(C)(=O)=O; C=CCC(CS(C)(=O)=O)=NC + O; -11
methoxy: COCC(=O)CS(C)(=O)=O; CN=C(COC)CS(C)(=O)=O + O; -11
amino: CS(=O)(=O)CC(=O)CN; CN=C(CN)CS(C)(=O)=O + O; -10
methoxycarbonyl: COC(=O)CC(=O)CS(C)(=O)=O; CN=C(CC(=O)OC)CS(C)(=O)=O + O; -10
ethynyl: C#CCC(=O)CS(C)(=O)=O; C#CCC(CS(C)(=O)=O)=NC + O; -10
mercapto: CS(=O)(=O)CC(=O)CS; CN=C(CS)CS(C)(=O)=O + O; -10
dimethylamino: CN(C)CC(=O)CS(C)(=O)=O; CN=C(CN(C)C)CS(C)(=O)=O + O; -9
acetoxy: CC(=O)OCC(=O)CS(C)(=O)=O; CN=C(COC(C)=O)CS(C)(=O)=O + O; -9
phenyl: CS(=O)(=O)CC(=O)Cc1ccccc1; CN=C(Cc1ccccc1)CS(C)(=O)=O + O; -9
H: CC(=O)CS(C)(=O)=O; CN=C(C)CS(C)(=O)=O + O; -8
methylthio: CSCC(=O)CS(C)(=O)=O; CN=C(CSC)CS(C)(=O)=O + O; -8
cyclopropyl: CS(=O)(=O)CC(=O)CC1CC1; CN=C(CC1CC1)CS(C)(=O)=O + O; -6
tert-butyl: CC(C)(C)CC(=O)CS(C)(=O)=O; CN=C(CC(C)(C)C)CS(C)(=O)=O + O; -6
isopropyl: CC(C)CC(=O)CS(C)(=O)=O; CN=C(CC(C)C)CS(C)(=O)=O + O; -6
ethyl: CCCC(=O)CS(C)(=O)=O; CCCC(CS(C)(=O)=O)=NC + O; -4
aminomethyl: CS(=O)(=O)CC(=O)CCN; CN=C(CCN)CS(C)(=O)=O + O; -4
benzyl: CS(=O)(=O)CC(=O)CCc1ccccc1; CN=C(CCc1ccccc1)CS(C)(=O)=O + O; -4
methyl: CCC(=O)CS(C)(=O)=O; CCC(CS(C)(=O)=O)=NC + O; -3